Calculated conformers (isolated molecules, atoms numbered as in the SMILES, hydrogens last, machine-learned potential, ±0.1 kcal/mol)

CC(=O)[C@H]1CC[C@@H](C(F)(F)F)CC1

conformer  shape                                                                    energy above the lowest (kcal/mol)
1          C1-C2-C4-C5 -173°; C6-C7-C8-F9 62°; C2 on C4 axial; C8 on C7 equatorial  0.00
2          C1-C2-C4-C5 58°; C6-C7-C8-F9 -58°; C2 on C4 equatorial; C8 on C7 axial   1.92
3          C1-C2-C4-C5 -79°; C6-C7-C8-F9 -58°; C2 on C4 equatorial; C8 on C7 axial  2.20
4          C1-C2-C4-C5 69°; C6-C7-C8-F9 57°                                         4.61

C=C[C@@H](OC/C=C/C#CC)S(C)(=O)=O

conformer  shape                                                                                        energy above the lowest (kcal/mol)
1          C1-C2-C3-O4 1°; C2-C3-O4-C5 -148°; C3-O4-C5-C6 78°; O4-C5-C6-C7 6°; C2-C3-S11-C12 -64°       0.00
2          C1-C2-C3-O4 2°; C2-C3-O4-C5 -149°; C3-O4-C5-C6 176°; O4-C5-C6-C7 123°; C2-C3-S11-C12 -65°    0.47
3          C1-C2-C3-O4 4°; C2-C3-O4-C5 -149°; C3-O4-C5-C6 177°; O4-C5-C6-C7 1°; C2-C3-S11-C12 -65°      0.58
4          C1-C2-C3-O4 155°; C2-C3-O4-C5 -150°; C3-O4-C5-C6 66°; O4-C5-C6-C7 -120°; C2-C3-S11-C12 -57°  1.23
5          C1-C2-C3-O4 5°; C2-C3-O4-C5 -145°; C3-O4-C5-C6 81°; O4-C5-C6-C7 117°; C2-C3-S11-C12 -64°     1.43

CC(=O)Oc1cc([S@@](C)=O)n[nH]1

conformer  shape                                                                                   energy above the lowest (kcal/mol)
1          C1-C2-O4-C5 179°; C2-O4-C5-C6 179°; C6-C7-S8-C9 -122°; hydrogen bond N12-H···O3 2.07 Å  0.00
2          C1-C2-O4-C5 180°; C2-O4-C5-C6 -8°; C6-C7-S8-C9 -132°                                    2.24

CC(C)(C)c1cccc(S(=O)(=O)NCN)c1

conformer  shape                                                                                                 energy above the lowest (kcal/mol)
1          C1-C2-C5-C6 178°; C8-C9-S10-O11 155°; C9-S10-N13-C14 63°; S10-N13-C14-N15 151°; N13-C14-N15-H32 -55°  0.00
2          C1-C2-C5-C6 179°; C8-C9-S10-O11 154°; C9-S10-N13-C14 62°; S10-N13-C14-N15 172°; N13-C14-N15-H32 168°  0.28
3          C1-C2-C5-C6 -1°; C8-C9-S10-O11 -23°; C9-S10-N13-C14 -62°; S10-N13-C14-N15 -170°; N13-C14-N15-H32 73°  0.31
4          C1-C2-C5-C6 120°; C8-C9-S10-O11 -36°; C9-S10-N13-C14 83°; S10-N13-C14-N15 -164°; N13-C14-N15-H32 53°  0.88

O=C(O)Cc1nnno1

conformer  shape                                                                                  energy above the lowest (kcal/mol)
1          O1-C2-O3-H10 0°; O1-C2-C4-C5 2°; C2-C4-C5-N6 -105°                                     0.00
2          O1-C2-O3-H10 0°; O1-C2-C4-C5 155°; C2-C4-C5-N6 115°                                    0.54
3          O1-C2-O3-H10 178°; O1-C2-C4-C5 -173°; C2-C4-C5-N6 -9°; hydrogen bond O3-H···N6 1.84 Å  1.87
4          O1-C2-O3-H10 -180°; O1-C2-C4-C5 1°; C2-C4-C5-N6 104°                                   5.97

C=C(C)C(=C=O)COC

conformer  shape                                                  energy above the lowest (kcal/mol)
1          C1-C2-C4-C5 176°; C2-C4-C7-O8 67°; C4-C7-O8-C9 67°     0.00
2          C1-C2-C4-C5 174°; C2-C4-C7-O8 73°; C4-C7-O8-C9 -176°   1.14
3          C1-C2-C4-C5 180°; C2-C4-C7-O8 99°; C4-C7-O8-C9 -66°    1.75
4          C1-C2-C4-C5 27°; C2-C4-C7-O8 61°; C4-C7-O8-C9 68°      1.85
5          C1-C2-C4-C5 -177°; C2-C4-C7-O8 169°; C4-C7-O8-C9 -80°  1.87